# Conformers, computed (isolated molecules, atoms numbered as in the SMILES, hydrogens last, ±0.4 kJ/mol)

## CC[C@H]1CC[C@@H]2CN(Cc3nnc(CO)[nH]3)CN[C@H]2CC1

conformer	shape	ΔE (kJ/mol)
1	C1-C2-C3-C4 -71°; C7-N8-C9-C10 59°; N8-C9-C10-N11 -130°; N12-C13-C14-O15 -110°; C13-C14-O15-H39 60°; C5 on C6 equatorial; C9 on N8 axial; C20 on C19 equatorial; hydrogen bond N16-H···N18 1.98 Å	0.0
2	C1-C2-C3-C4 164°; C7-N8-C9-C10 -70°; N8-C9-C10-N11 142°; N12-C13-C14-O15 131°; C13-C14-O15-H39 -66°; C5 on C6 equatorial; C9 on N8 axial; C20 on C19 equatorial	10.1
3	C1-C2-C3-C4 -66°; C7-N8-C9-C10 56°; N8-C9-C10-N11 -129°; N12-C13-C14-O15 106°; C13-C14-O15-H39 -65°; C5 on C6 equatorial; C9 on N8 axial; C20 on C19 equatorial; hydrogen bond N16-H···N18 1.93 Å	10.7
4	C1-C2-C3-C4 -66°; C7-N8-C9-C10 57°; N8-C9-C10-N11 -131°; N12-C13-C14-O15 103°; C13-C14-O15-H39 -64°; C5 on C6 equatorial; C9 on N8 axial; C20 on C19 equatorial; hydrogen bond N16-H···N18 1.92 Å	10.8
5	C1-C2-C3-C4 66°; C7-N8-C9-C10 57°; N8-C9-C10-N11 -130°; N12-C13-C14-O15 -119°; C13-C14-O15-H39 61°; C5 on C6 equatorial; C9 on N8 axial; C20 on C19 equatorial; hydrogen bond N16-H···N18 1.97 Å	14.4

## CC[C@H]1CC[C@H]2CNCO[C@H]12

conformer	shape	ΔE (kJ/mol)
1	C1-C2-C3-C4 65°; C5 on C6 equatorial; C3 on C11 equatorial	0.0
2	C1-C2-C3-C4 178°; C5 on C6 equatorial; C3 on C11 equatorial	2.0
3	C1-C2-C3-C4 65°; C5 on C6 equatorial; C3 on C11 equatorial	14.5
4	C1-C2-C3-C4 177°; C5 on C6 equatorial; C3 on C11 equatorial	16.4
5	C1-C2-C3-C4 -66°; C5 on C6 equatorial; C3 on C11 equatorial	19.1

## CC[C@H]1CC[C@@H]2CNCO[C@@H]12

conformer	shape	ΔE (kJ/mol)
1	C1-C2-C3-C4 68°; C5 on C6 equatorial; C3 on C11 equatorial	0.0
2	C1-C2-C3-C4 165°; C5 on C6 equatorial; C3 on C11 equatorial	3.0
3	C1-C2-C3-C4 -61°; C5 on C6 equatorial; C3 on C11 equatorial	5.7
4	C1-C2-C3-C4 67°	24.1
5	C1-C2-C3-C4 162°	26.6